**Electron affinities of radicals, computed (gas phase, 298.15 K, ±2 kJ/mol)**

radical: anion; electron affinity (kJ/mol)
CN([O])c1ncccn1: CN([O-])c1ncccn1; 135